Acidities of C#CC1CC(C=O)CO1, computed (gas phase, 298.15 K, machine-learned potential, ±2 kJ/mol):

ion formed: atom; deprotonation enthalpy (kJ/mol)
- C#CC1C[C-](C=O)CO1: C; 1489
- [C-]#CC1CC(C=O)CO1: C; 1541